**Bonds broken and formed, computed (isolated molecules, 298.15 K, bond dissociation enthalpies in kcal/mol, ±0.5 kcal/mol)**

NCS(N)(=O)=O + chlorine (ClCl) -> NS(=O)(=O)CCl + NCl
Broken: C-N in NCS(N)(=O)=O 90.5, Cl-Cl in chlorine (ClCl) 57.8
Formed: C-Cl in NS(=O)(=O)CCl 81.8, N-Cl in NCl 61.3
ΔH = 148.3 - 143.1 = 5.2 kcal/mol

NS(=O)(=O)CC(F)(F)F + chloromethane (CCl) -> fluoromethane (CF) + NS(=O)(=O)CC(F)(F)Cl
Broken: F-C in NS(=O)(=O)CC(F)(F)F 124.9, C-Cl in chloromethane (CCl) 83.6
Formed: F-C in fluoromethane (CF) 110.3, C-Cl in NS(=O)(=O)CC(F)(F)Cl 83.5
ΔH = 208.5 - 193.8 = 14.7 kcal/mol

NS(=O)(=O)CC1CO1 + methane (C) -> CCS(N)(=O)=O + ethylene oxide (C1CO1)
Broken: C-C in NS(=O)(=O)CC1CO1 98.7, C-H in methane (C) 104.7
Formed: C-C in CCS(N)(=O)=O 93.5, C-H in ethylene oxide (C1CO1) 103.9
ΔH = 203.4 - 197.4 = 6.0 kcal/mol